## Electron affinities of radicals, calculated (gas phase, 298.15 K, from a machine-learned potential, ±1.9 kJ/mol)

| radical | anion | electron affinity (kJ/mol) |
| --- | --- | --- |
| [O]OCc1ccco1 | [O-]OCc1ccco1 | 143 |